## Computed bond dissociation enthalpy by substituent (gas phase, 298.15 K, from a machine-learned potential, ±2 kJ/mol)

{"substituent": "methylthio", "molecule": "CSCOc1cccc(Cl)c1", "product": "[CH2]SC + [O]c1cccc(Cl)c1", "bond_dissociation_enthalpy_kj_per_mol": 252}
{"substituent": "cyclopropyl", "molecule": "Clc1cccc(OCC2CC2)c1", "product": "[O]c1cccc(Cl)c1 + [CH2]C1CC1", "bond_dissociation_enthalpy_kj_per_mol": 275}
{"substituent": "hydroxymethyl", "molecule": "OCCOc1cccc(Cl)c1", "product": "[CH2]CO + [O]c1cccc(Cl)c1", "bond_dissociation_enthalpy_kj_per_mol": 291}
{"substituent": "chloro", "molecule": "ClCOc1cccc(Cl)c1", "product": "[CH2]Cl + [O]c1cccc(Cl)c1", "bond_dissociation_enthalpy_kj_per_mol": 277}
{"substituent": "trifluoromethyl", "molecule": "FC(F)(F)COc1cccc(Cl)c1", "product": "[CH2]C(F)(F)F + [O]c1cccc(Cl)c1", "bond_dissociation_enthalpy_kj_per_mol": 277}
{"substituent": "phenyl", "molecule": "Clc1cccc(OCc2ccccc2)c1", "product": "[O]c1cccc(Cl)c1 + [CH2]c1ccccc1", "bond_dissociation_enthalpy_kj_per_mol": 232}
{"substituent": "aminomethyl", "molecule": "NCCOc1cccc(Cl)c1", "product": "[CH2]CN + [O]c1cccc(Cl)c1", "bond_dissociation_enthalpy_kj_per_mol": 291}
{"substituent": "methyl", "molecule": "CCOc1cccc(Cl)c1", "product": "[CH2]C + [O]c1cccc(Cl)c1", "bond_dissociation_enthalpy_kj_per_mol": 287}
{"substituent": "fluoro", "molecule": "FCOc1cccc(Cl)c1", "product": "[CH2]F + [O]c1cccc(Cl)c1", "bond_dissociation_enthalpy_kj_per_mol": 311}
{"substituent": "amino", "molecule": "NCOc1cccc(Cl)c1", "product": "[CH2]N + [O]c1cccc(Cl)c1", "bond_dissociation_enthalpy_kj_per_mol": 277}
{"substituent": "methoxycarbonyl", "molecule": "COC(=O)COc1cccc(Cl)c1", "product": "[CH2]C(=O)OC + [O]c1cccc(Cl)c1", "bond_dissociation_enthalpy_kj_per_mol": 253}
{"substituent": "ethynyl", "molecule": "C#CCOc1cccc(Cl)c1", "product": "C#C[CH2] + [O]c1cccc(Cl)c1", "bond_dissociation_enthalpy_kj_per_mol": 224}

{"substituent": "mercapto", "molecule": "COC(=O)c1ccc2ccc(S)cc2n1", "product": "COC(=O)c1[c]cc2ccc(S)cc2n1 + [H]", "bond_dissociation_enthalpy_kj_per_mol": 482}
{"substituent": "trifluoromethyl", "molecule": "COC(=O)c1ccc2ccc(C(F)(F)F)cc2n1", "product": "COC(=O)c1[c]cc2ccc(C(F)(F)F)cc2n1 + [H]", "bond_dissociation_enthalpy_kj_per_mol": 482}
{"substituent": "nitro", "molecule": "COC(=O)c1ccc2ccc([N+](=O)[O-])cc2n1", "product": "COC(=O)c1[c]cc2ccc([N+](=O)[O-])cc2n1 + [H]", "bond_dissociation_enthalpy_kj_per_mol": 482}
{"substituent": "carbamoyl", "molecule": "COC(=O)c1ccc2ccc(C(N)=O)cc2n1", "product": "COC(=O)c1[c]cc2ccc(C(N)=O)cc2n1 + [H]", "bond_dissociation_enthalpy_kj_per_mol": 482}
{"substituent": "hydroxy", "molecule": "COC(=O)c1ccc2ccc(O)cc2n1", "product": "COC(=O)c1[c]cc2ccc(O)cc2n1 + [H]", "bond_dissociation_enthalpy_kj_per_mol": 482}
{"substituent": "acetamido", "molecule": "COC(=O)c1ccc2ccc(NC(C)=O)cc2n1", "product": "COC(=O)c1[c]cc2ccc(NC(C)=O)cc2n1 + [H]", "bond_dissociation_enthalpy_kj_per_mol": 482}
{"substituent": "amino", "molecule": "COC(=O)c1ccc2ccc(N)cc2n1", "product": "COC(=O)c1[c]cc2ccc(N)cc2n1 + [H]", "bond_dissociation_enthalpy_kj_per_mol": 482}
{"substituent": "ethyl", "molecule": "CCc1ccc2ccc(C(=O)OC)nc2c1", "product": "CCc1ccc2c[c]c(C(=O)OC)nc2c1 + [H]", "bond_dissociation_enthalpy_kj_per_mol": 481}
{"substituent": "aminomethyl", "molecule": "COC(=O)c1ccc2ccc(CN)cc2n1", "product": "COC(=O)c1[c]cc2ccc(CN)cc2n1 + [H]", "bond_dissociation_enthalpy_kj_per_mol": 481}
{"substituent": "methylsulfonyl", "molecule": "COC(=O)c1ccc2ccc(S(C)(=O)=O)cc2n1", "product": "COC(=O)c1[c]cc2ccc(S(C)(=O)=O)cc2n1 + [H]", "bond_dissociation_enthalpy_kj_per_mol": 482}
{"substituent": "methoxycarbonyl", "molecule": "COC(=O)c1ccc2ccc(C(=O)OC)nc2c1", "product": "COC(=O)c1ccc2c[c]c(C(=O)OC)nc2c1 + [H]", "bond_dissociation_enthalpy_kj_per_mol": 481}
{"substituent": "hydroxymethyl", "molecule": "COC(=O)c1ccc2ccc(CO)cc2n1", "product": "COC(=O)c1[c]cc2ccc(CO)cc2n1 + [H]", "bond_dissociation_enthalpy_kj_per_mol": 481}

{"substituent": "H", "molecule": "COCOCC(=O)O", "product": "[CH3] + [O]COCC(=O)O", "bond_dissociation_enthalpy_kj_per_mol": 345}
{"substituent": "carboxymethyl", "molecule": "O=C(O)CCOCOCC(=O)O", "product": "[CH2]CC(=O)O + [O]COCC(=O)O", "bond_dissociation_enthalpy_kj_per_mol": 356}
{"substituent": "2-oxopropyl", "molecule": "CC(=O)CCOCOCC(=O)O", "product": "[CH2]CC(C)=O + [O]COCC(=O)O", "bond_dissociation_enthalpy_kj_per_mol": 354}
{"substituent": "dimethylphosphino", "molecule": "CP(C)COCOCC(=O)O", "product": "[CH2]P(C)C + [O]COCC(=O)O", "bond_dissociation_enthalpy_kj_per_mol": 326}
{"substituent": "trimethylsilyl", "molecule": "C[Si](C)(C)COCOCC(=O)O", "product": "[CH2][Si](C)(C)C + [O]COCC(=O)O", "bond_dissociation_enthalpy_kj_per_mol": 330}
{"substituent": "2-furyl", "molecule": "O=C(O)COCOCc1ccco1", "product": "[O]COCC(=O)O + [CH2]c1ccco1", "bond_dissociation_enthalpy_kj_per_mol": 285}